Computed bond lengths and angles (isolated molecules, atoms numbered as in the SMILES, hydrogens last)

C#C[C@H]1C(=O)N[C@H]1Br:

| bond | length (Å) |
| --- | --- |
| C1#C2 | 1.204 |
| C2-C3 | 1.444 |
| C3-C4 | 1.556 |
| C4=O5 | 1.193 |
| C4-N6 | 1.376 |
| N6-C7 | 1.433 |
| C7-Br8 | 1.943 |
| C7-C3 | 1.561 |

| angle | value (degrees) |
| --- | --- |
| C1-C2-C3 | 178.9 |
| C2-C3-C4 | 117.6 |
| C2-C3-C7 | 119.9 |
| C4-C3-C7 | 84.4 |
| C3-C4-O5 | 136.1 |
| C3-C4-N6 | 90.5 |
| O5-C4-N6 | 133.4 |
| C4-N6-C7 | 96.4 |
| N6-C7-Br8 | 114.4 |
| N6-C7-C3 | 88.2 |
| Br8-C7-C3 | 116.2 |

C#C[C@H]1C(=O)N[C@H]1C(C)C:

| bond | length (Å) |
| --- | --- |
| C1#C2 | 1.205 |
| C2-C3 | 1.448 |
| C3-C4 | 1.554 |
| C4=O5 | 1.198 |
| C4-N6 | 1.364 |
| N6-C7 | 1.467 |
| C7-C8 | 1.515 |
| C8-C9 | 1.524 |
| C8-C10 | 1.524 |
| C7-C3 | 1.567 |

| angle | value (degrees) |
| --- | --- |
| C1-C2-C3 | 178.8 |
| C2-C3-C4 | 115.8 |
| C2-C3-C7 | 118.4 |
| C4-C3-C7 | 85.3 |
| C3-C4-O5 | 135.3 |
| C3-C4-N6 | 91.2 |
| O5-C4-N6 | 133.5 |
| C4-N6-C7 | 96.5 |
| N6-C7-C8 | 115.8 |
| N6-C7-C3 | 87.0 |
| C8-C7-C3 | 118.7 |
| C7-C8-C9 | 110.2 |
| C7-C8-C10 | 109.7 |
| C9-C8-C10 | 111.0 |

C#C[C@H]1C(=O)N[C@@H]1C(F)(F)F:

| bond | length (Å) |
| --- | --- |
| C1#C2 | 1.204 |
| C2-C3 | 1.448 |
| C3-C4 | 1.558 |
| C4=O5 | 1.193 |
| C4-N6 | 1.373 |
| N6-C7 | 1.450 |
| C7-C8 | 1.511 |
| C8-F9 | 1.334 |
| C8-F10 | 1.338 |
| C8-F11 | 1.333 |
| C7-C3 | 1.556 |

| angle | value (degrees) |
| --- | --- |
| C1-C2-C3 | 178.6 |
| C2-C3-C4 | 116.1 |
| C2-C3-C7 | 116.5 |
| C4-C3-C7 | 84.8 |
| C3-C4-O5 | 135.6 |
| C3-C4-N6 | 90.9 |
| O5-C4-N6 | 133.5 |
| C4-N6-C7 | 96.0 |
| N6-C7-C8 | 113.9 |
| N6-C7-C3 | 88.2 |
| C8-C7-C3 | 115.6 |
| C7-C8-F9 | 110.4 |
| C7-C8-F10 | 110.6 |
| C7-C8-F11 | 112.4 |